## Computed geometry and vibrations (gas phase, Å, at the energy minimum)

### C=CCC(O)(O)c1ccc([N+](=O)[O-])cc1, C10H11NO4

26
C=CCC(O)(O)c1ccc([N+](=O)[O-])cc1 C10H11NO4
H -1.37 0.61 -1.74
O -0.78 2.24 0.08
C -1.66 1.32 2.62
O 2.45 -3.23 -3.31
C 1.43 -0.64 -0.31
H -1.60 1.81 4.67
C -0.12 -0.89 -2.61
C -1.25 0.43 1.50
H 0.63 1.84 2.20
C -0.49 0.01 -1.62
C 0.28 0.14 -0.47
C -1.30 1.12 3.89
H 2.03 -0.52 0.58
C 1.81 -1.53 -1.30
H 2.70 -2.14 -1.20
H -0.70 -1.01 -3.52
O 0.95 1.43 1.38
O 0.70 -2.69 -4.46
H -0.84 -0.51 1.88
H -0.72 0.26 4.18
C 1.03 -1.65 -2.43
C -0.17 1.09 0.63
H -0.09 2.72 -0.39
N 1.42 -2.59 -3.48
H -2.25 2.19 2.36
H -2.10 0.19 0.86

Vibrational wavenumbers, cm⁻¹: 31, 49, 57, 84, 96, 152, 176, 254, 259, 282, 334, 344, 373, 420, 430, 448, 477, 493, 518, 543, 558, 632, 638, 706, 722, 771, 807, 859, 866, 879, 909, 932, 954, 987, 994, 1006, 1032, 1036, 1057, 1102, 1120, 1134, 1179, 1194, 1221, 1278, 1306, 1321, 1329, 1346, 1357, 1387, 1428, 1441, 1456, 1482, 1533, 1585, 1651, 1656, 1687, 3059, 3114, 3141, 3178, 3206, 3222, 3236, 3237, 3237, 3762, 3812
Zero-point energy: 126.6 kcal/mol
Entropy at 298.15 K (vibrations below 60 cm^-1 counted as 60): 492.5 J/(mol K)
Rotational constants (GHz): 1.768, 0.263, 0.251

### C=CCCC(O)(O)C(C)C, C8H16O2

26
C=CCCC(O)(O)C(C)C C8H16O2
C -0.17 1.63 2.03
H -0.26 0.33 -2.95
H 0.87 -0.19 2.42
H -1.17 1.23 2.21
C 0.79 0.53 1.60
O -0.95 -0.85 0.88
C 0.08 0.51 -0.86
H -1.35 -1.34 0.15
O 1.17 -1.34 0.10
C 2.18 1.10 1.34
H -2.52 -0.13 -1.90
H -3.07 -2.49 -2.05
C -1.73 -0.86 -2.01
H 1.24 -1.89 0.89
C -0.33 -0.32 -2.08
H 2.58 1.53 2.26
H 0.19 2.10 2.94
H -0.24 2.41 1.27
H 1.02 1.00 -1.08
H 2.87 0.34 0.98
H 0.37 -1.14 -2.22
C 0.26 -0.30 0.42
C -2.04 -2.16 -2.09
H 2.14 1.91 0.60
H -1.27 -2.91 -2.20
H -0.66 1.28 -0.67

Vibrational wavenumbers, cm⁻¹: 40, 74, 104, 145, 186, 226, 247, 258, 271, 317, 334, 355, 372, 427, 458, 504, 512, 546, 584, 661, 734, 846, 907, 932, 936, 944, 951, 974, 984, 1031, 1048, 1076, 1103, 1138, 1158, 1191, 1216, 1254, 1275, 1316, 1324, 1351, 1362, 1366, 1404, 1408, 1421, 1456, 1462, 1482, 1492, 1499, 1503, 1513, 1526, 1688, 3010, 3035, 3038, 3041, 3061, 3100, 3104, 3109, 3116, 3133, 3137, 3141, 3145, 3236, 3759, 3815
Zero-point energy: 145.6 kcal/mol
Entropy at 298.15 K (vibrations below 60 cm^-1 counted as 60): 441.9 J/(mol K)
Rotational constants (GHz): 2.378, 0.781, 0.756

### C=CCCC(O)(O)CC, C7H14O2

23
C=CCCC(O)(O)CC C7H14O2
H -1.91 -2.14 -1.26
C 0.34 -0.64 -0.17
H 1.66 0.76 0.06
H -0.93 -3.57 -1.57
H -1.12 -2.97 0.08
H 1.14 -2.42 -0.98
C 0.24 -1.81 -1.13
H 1.11 -1.63 1.29
H 1.19 2.36 2.37
O 0.33 -1.07 1.17
C -0.83 0.34 -0.31
H -0.83 0.72 -1.33
O 1.58 -0.03 -0.48
C -1.01 -2.67 -0.96
H -1.76 2.03 0.60
H 0.34 2.96 -0.51
H 1.98 3.54 1.19
H -1.75 -0.22 -0.16
C -0.81 1.50 0.69
C 0.30 2.49 0.47
H 0.30 -1.43 -2.15
C 1.21 2.81 1.39
H -0.76 1.10 1.70

Vibrational wavenumbers, cm⁻¹: 45, 100, 107, 150, 207, 224, 259, 297, 325, 374, 389, 439, 464, 501, 558, 585, 655, 746, 793, 850, 931, 943, 947, 960, 1006, 1030, 1058, 1080, 1093, 1118, 1141, 1200, 1253, 1265, 1292, 1323, 1350, 1363, 1369, 1399, 1419, 1455, 1461, 1480, 1490, 1495, 1510, 1521, 1687, 3034, 3039, 3047, 3052, 3088, 3099, 3109, 3122, 3129, 3137, 3145, 3236, 3761, 3815
Zero-point energy: 128.0 kcal/mol
Entropy at 298.15 K (vibrations below 60 cm^-1 counted as 60): 416.8 J/(mol K)
Rotational constants (GHz): 3.185, 0.942, 0.878

### C=CCCC(O)(O)F, C5H9FO2

17
C=CCCC(O)(O)F C5H9FO2
C 0.43 1.13 0.48
H 0.14 0.71 -1.62
C -1.63 -1.21 -1.31
H -2.23 0.05 0.25
C 1.29 -0.07 0.79
H -0.97 1.90 -0.94
H 2.59 -0.54 2.08
H -2.41 -1.94 -1.14
H 1.10 1.97 0.31
H -0.16 1.35 1.37
C -0.47 0.94 -0.74
O 2.21 0.27 1.75
C -1.52 -0.11 -0.56
F 1.97 -0.43 -0.37
H -0.03 -1.43 0.55
O 0.62 -1.19 1.23
H -0.93 -1.40 -2.12

Vibrational wavenumbers, cm⁻¹: 56, 111, 161, 234, 277, 327, 381, 407, 439, 464, 553, 563, 606, 669, 791, 853, 924, 950, 960, 1016, 1033, 1057, 1134, 1156, 1181, 1254, 1270, 1324, 1364, 1370, 1396, 1460, 1476, 1491, 1503, 1688, 3045, 3071, 3102, 3126, 3140, 3148, 3237, 3752, 3812
Zero-point energy: 87.7 kcal/mol
Entropy at 298.15 K (vibrations below 60 cm^-1 counted as 60): 377.7 J/(mol K)
Rotational constants (GHz): 3.566, 1.380, 1.277

### C=CCCC(O)(O)OC(F)(F)F, C6H9F3O3

21
C=CCCC(O)(O)OC(F)(F)F C6H9F3O3
H -0.89 -1.99 -2.73
O 1.16 0.19 0.99
H -2.40 -1.13 0.98
F 2.52 -0.48 -0.64
O 0.37 2.37 0.96
F 3.19 -0.42 1.40
H 0.11 0.36 -1.33
C -1.16 0.60 0.91
H -1.91 1.28 0.50
F 2.91 1.41 0.31
C -1.45 -0.85 0.52
O 0.34 1.21 -0.93
H -1.17 0.70 1.99
H -2.35 -0.52 -1.47
C 0.18 1.13 0.43
C -0.76 -1.86 -1.67
H 1.09 2.79 0.49
H 0.04 -2.42 -1.19
C -1.56 -1.07 -0.96
H -0.68 -1.50 0.93
C 2.41 0.19 0.52

Vibrational wavenumbers, cm⁻¹: 40, 58, 101, 112, 158, 184, 223, 278, 332, 348, 357, 379, 415, 473, 489, 530, 531, 575, 622, 648, 680, 709, 805, 842, 886, 950, 957, 973, 1003, 1033, 1056, 1134, 1147, 1167, 1200, 1241, 1257, 1264, 1320, 1325, 1365, 1371, 1398, 1461, 1478, 1492, 1504, 1688, 3047, 3072, 3105, 3129, 3140, 3148, 3239, 3717, 3815
Zero-point energy: 98.6 kcal/mol
Entropy at 298.15 K (vibrations below 60 cm^-1 counted as 60): 451.0 J/(mol K)
Rotational constants (GHz): 1.338, 0.728, 0.597

### C=CCCC(O)(O)P(C)C, C7H15O2P

25
C=CCCC(O)(O)P(C)C C7H15O2P
H 1.97 3.07 1.36
H 0.60 -1.21 1.04
C -1.41 -1.48 -2.99
C 0.64 0.71 2.88
C 1.51 2.31 0.73
H 1.27 2.77 -0.23
H 2.24 1.51 0.58
H 1.51 0.12 2.58
H -1.09 0.51 -1.57
P -0.04 1.73 1.51
H -2.33 -1.83 -2.55
C -0.27 -1.44 -2.29
C 0.38 -0.75 0.08
O -1.77 -0.18 0.81
H 0.63 -1.08 -2.77
O -0.84 1.13 -0.87
H -1.12 -2.20 -0.49
H 0.54 -2.69 -0.80
C -0.58 0.40 0.30
H 0.93 1.37 3.69
H -1.43 -1.18 -4.03
H -2.38 0.55 0.97
C -0.15 -1.85 -0.85
H -0.14 0.05 3.25
H 1.32 -0.35 -0.32

Vibrational wavenumbers, cm⁻¹: 39, 64, 100, 134, 159, 174, 189, 218, 251, 258, 298, 332, 348, 380, 406, 422, 445, 471, 556, 650, 688, 718, 736, 826, 842, 878, 901, 931, 945, 951, 960, 971, 1030, 1042, 1064, 1111, 1171, 1250, 1267, 1314, 1323, 1325, 1339, 1358, 1366, 1427, 1458, 1467, 1472, 1474, 1483, 1486, 1492, 1687, 3032, 3033, 3034, 3056, 3101, 3112, 3117, 3121, 3130, 3137, 3142, 3145, 3236, 3733, 3793
Zero-point energy: 133.8 kcal/mol
Entropy at 298.15 K (vibrations below 60 cm^-1 counted as 60): 464.9 J/(mol K)
Rotational constants (GHz): 2.075, 0.653, 0.631